Calculated conformers (gas phase, atoms numbered as in the SMILES, hydrogens last, ±0.1 kcal/mol):

**CC(=O)N[C@@H]1C[C@H]([Si](C)(C)CB(O)O)[C@H]1N**

conformer: shape, energy above the lowest (kcal/mol)
1: C1-C2-N4-C5 -176°; C2-N4-C5-C6 170°; C6-C7-Si8-C9 -171°; C7-Si8-C11-B12 85°; Si8-C11-B12-O13 -96°; hydrogen bond N4-H···O13 2.07 Å, 0.00
2: C1-C2-N4-C5 179°; C2-N4-C5-C6 169°; C6-C7-Si8-C9 -45°; C7-Si8-C11-B12 80°; Si8-C11-B12-O13 85°; hydrogen bond N16-H···O3 2.28 Å; hydrogen bond N16-H···O14 2.26 Å, 0.08
3: C1-C2-N4-C5 179°; C2-N4-C5-C6 165°; C6-C7-Si8-C9 -56°; C7-Si8-C11-B12 179°; Si8-C11-B12-O13 -91°, 0.33
4: C1-C2-N4-C5 10°; C2-N4-C5-C6 -158°; C6-C7-Si8-C9 -164°; C7-Si8-C11-B12 -47°; Si8-C11-B12-O13 105°, 0.99
5: C1-C2-N4-C5 7°; C2-N4-C5-C6 175°; C6-C7-Si8-C9 -48°; C7-Si8-C11-B12 -172°; Si8-C11-B12-O13 97°, 4.02

**CC(=O)N[C@@H]1C[C@@H]1[C@@H](S)OC(=O)c1cc(F)c(F)cn1**

1: C1-C2-N4-C5 -179°; C2-N4-C5-C6 -160°; C6-C7-C8-S9 -153°; C7-C8-S9-H30 -163°; C7-C8-O10-C11 169°, 0.00
2: C1-C2-N4-C5 -174°; C2-N4-C5-C6 -67°; C6-C7-C8-S9 112°; C7-C8-S9-H30 -169°; C7-C8-O10-C11 159°, 0.44
3: C1-C2-N4-C5 179°; C2-N4-C5-C6 157°; C6-C7-C8-S9 83°; C7-C8-S9-H30 48°; C7-C8-O10-C11 125°, 1.00
4: C1-C2-N4-C5 -180°; C2-N4-C5-C6 -69°; C6-C7-C8-S9 72°; C7-C8-S9-H30 -178°; C7-C8-O10-C11 94°; hydrogen bond N4-H···O12 1.98 Å, 1.88
5: C1-C2-N4-C5 12°; C2-N4-C5-C6 169°; C6-C7-C8-S9 -152°; C7-C8-S9-H30 -166°; C7-C8-O10-C11 173°, 2.56

**CC(=O)N[C@@H]1C[C@@H]1[C@H](S)OC(=O)c1cc(F)c(F)cn1**

1: C1-C2-N4-C5 -177°; C2-N4-C5-C6 -171°; C6-C7-C8-S9 86°; C7-C8-S9-H30 165°; C7-C8-O10-C11 -160°, 0.00
2: C1-C2-N4-C5 -174°; C2-N4-C5-C6 175°; C6-C7-C8-S9 90°; C7-C8-S9-H30 -40°; C7-C8-O10-C11 -153°, 0.68
3: C1-C2-N4-C5 -175°; C2-N4-C5-C6 -71°; C6-C7-C8-S9 -148°; C7-C8-S9-H30 169°; C7-C8-O10-C11 -165°, 1.31
4: C1-C2-N4-C5 180°; C2-N4-C5-C6 159°; C6-C7-C8-S9 -26°; C7-C8-S9-H30 153°; C7-C8-O10-C11 -159°, 2.11
5: C1-C2-N4-C5 -173°; C2-N4-C5-C6 -71°; C6-C7-C8-S9 -146°; C7-C8-S9-H30 -48°; C7-C8-O10-C11 66°, 3.46

**CC(=O)N[C@@H]1C[C@H]1[C@@H](S)OC(=O)c1cc(F)c(F)cn1**

1: C1-C2-N4-C5 172°; C2-N4-C5-C6 141°; C6-C7-C8-S9 -81°; C7-C8-S9-H30 -164°; C7-C8-O10-C11 164°, 0.00
2: C1-C2-N4-C5 175°; C2-N4-C5-C6 131°; C6-C7-C8-S9 146°; C7-C8-S9-H30 8°; C7-C8-O10-C11 165°, 0.62
3: C1-C2-N4-C5 175°; C2-N4-C5-C6 137°; C6-C7-C8-S9 -87°; C7-C8-S9-H30 41°; C7-C8-O10-C11 158°, 0.69
4: C1-C2-N4-C5 175°; C2-N4-C5-C6 142°; C6-C7-C8-S9 157°; C7-C8-S9-H30 -23°; C7-C8-O10-C11 94°, 1.71
5: C1-C2-N4-C5 11°; C2-N4-C5-C6 -79°; C6-C7-C8-S9 158°; C7-C8-S9-H30 -168°; C7-C8-O10-C11 164°, 2.62

**CC(=O)N[C@@H]1C[C@@H]1CS(=O)(=O)Nc1c[nH]cn1**

1: C1-C2-N4-C5 -174°; C2-N4-C5-C6 -69°; C6-C7-C8-S9 -149°; C7-C8-S9-O10 -168°; C8-S9-N12-C13 -57°; hydrogen bond N4-H···O11 2.06 Å, 0.00
2: C1-C2-N4-C5 -174°; C2-N4-C5-C6 -63°; C6-C7-C8-S9 -173°; C7-C8-S9-O10 -43°; C8-S9-N12-C13 72°; hydrogen bond N4-H···N17 2.03 Å, 0.09
3: C1-C2-N4-C5 176°; C2-N4-C5-C6 146°; C6-C7-C8-S9 80°; C7-C8-S9-O10 176°; C8-S9-N12-C13 -62°, 1.45
4: C1-C2-N4-C5 176°; C2-N4-C5-C6 145°; C6-C7-C8-S9 71°; C7-C8-S9-O10 -61°; C8-S9-N12-C13 55°, 1.91
5: C1-C2-N4-C5 173°; C2-N4-C5-C6 146°; C6-C7-C8-S9 75°; C7-C8-S9-O10 65°; C8-S9-N12-C13 63°, 3.43

**CC(=O)N[C@@H]1C[C@H]1CS(=O)(=O)Nc1c[nH]cn1**

1: C1-C2-N4-C5 178°; C2-N4-C5-C6 155°; C6-C7-C8-S9 157°; C7-C8-S9-O10 46°; C8-S9-N12-C13 -68°; hydrogen bond N12-H···O3 1.84 Å, 0.00
2: C1-C2-N4-C5 176°; C2-N4-C5-C6 132°; C6-C7-C8-S9 135°; C7-C8-S9-O10 -65°; C8-S9-N12-C13 65°; hydrogen bond N12-H···O3 1.82 Å, 1.80
3: C1-C2-N4-C5 176°; C2-N4-C5-C6 144°; C6-C7-C8-S9 -83°; C7-C8-S9-O10 -43°; C8-S9-N12-C13 62°, 5.33
4: C1-C2-N4-C5 175°; C2-N4-C5-C6 142°; C6-C7-C8-S9 -75°; C7-C8-S9-O10 -165°; C8-S9-N12-C13 -55°, 5.67
5: C1-C2-N4-C5 -170°; C2-N4-C5-C6 -72°; C6-C7-C8-S9 152°; C7-C8-S9-O10 -48°; C8-S9-N12-C13 57°, 6.90